## Conformers of C1CN[C@@H]2SCCC[C@@]23CC[C@H]3C1, computed (isolated molecules, atoms numbered as in the SMILES, hydrogens last, from a machine-learned potential, ±0.4 kJ/mol)

conformer: shape, relative energy (kJ/mol)
1: N3 on C4 axial; C10 on C9 axial; C12 on C9 equatorial, 0.00
2: N3 on C4 axial; C10 on C9 axial; C12 on C9 equatorial, 8.62
3: N3 on C4 equatorial; C10 on C9 equatorial; C12 on C9 axial, 10.23
4: differs in other angles, 18.22
5: differs in other angles, 30.80